Calculated tautomeric equilibria (gas phase, 298.15 K, ±0.2 to 1 kcal/mol)

| tautomer A | tautomer B | ΔH (A to B) (kcal/mol) | ΔG (A to B) (kcal/mol) |
| --- | --- | --- | --- |
| CC(O)=Nc1cnc(S(C)(=O)=O)nc1 | CC(=O)Nc1cnc(S(C)(=O)=O)nc1 | -9.1 | -9.6 |
| C=C(O)Nc1cnc(S(C)(=O)=O)nc1 | CC(=O)Nc1cnc(S(C)(=O)=O)nc1 | -24.1 | -24.6 |
| N=C(O)c1ccc(C(=O)O)nn1 | NC(=O)c1ccc(C(=O)O)nn1 | -12.1 | -12.6 |
| CS(=O)(=O)C=C(O)Cl | CS(=O)(=O)CC(=O)Cl | -9.4 | -10.2 |
| COC(O)=CN(C=O)COC(F)(F)F | COC(=O)CN(C=O)COC(F)(F)F | -23.4 | -24.0 |
| CC(S)C=N | CC(S)=CN | -1.6 | -1.7 |
| CC(=S)CN | CC(S)=CN | -6.2 | -5.8 |
| C=C(S)CN | CC(S)=CN | -6.8 | -7.1 |
| CC(OC(F)(F)F)=C(O)O | CC(OC(F)(F)F)C(=O)O | -22.8 | -22.4 |
| OCCc1cc(-c2cccs2)[nH]n1 | OCCc1cc(-c2cccs2)n[nH]1 | -0.5 | -0.7 |
| O=S(=O)(N=c1nc[nH]c(Cc2ccccc2)n1)C1NCCCS1 | O=S(=O)(Nc1ncnc(Cc2ccccc2)n1)C1NCCCS1 | -16.4 | -16.0 |
| O=S(=O)(N=C1NC=NC(=Cc2ccccc2)N1)C1NCCCS1 | O=S(=O)(Nc1ncnc(Cc2ccccc2)n1)C1NCCCS1 | -10.6 | -10.4 |
| O=S(=O)(NC1=NC(=Cc2ccccc2)N=CN1)C1NCCCS1 | O=S(=O)(Nc1ncnc(Cc2ccccc2)n1)C1NCCCS1 | -15.4 | -15.7 |
| O=S(=O)(N=C1N=CNC(=Cc2ccccc2)N1)C1NCCCS1 | O=S(=O)(Nc1ncnc(Cc2ccccc2)n1)C1NCCCS1 | -14.3 | -14.5 |